Conformers of C=CC(=O)C(=O)C(C)C, computed (isolated molecules, atoms numbered as in the SMILES, hydrogens last, ±0.004 eV):

| conformer | shape | ΔE (eV) |
| --- | --- | --- |
| 1 | C1-C2-C3-O4 1°; C2-C3-C5-O6 -8°; C3-C5-C7-C8 163° | 0.000 |
| 2 | C1-C2-C3-O4 176°; C2-C3-C5-O6 -42°; C3-C5-C7-C8 -67° | 0.038 |
| 3 | C1-C2-C3-O4 -172°; C2-C3-C5-O6 27°; C3-C5-C7-C8 150° | 0.071 |
| 4 | C1-C2-C3-O4 -2°; C2-C3-C5-O6 15°; C3-C5-C7-C8 -70° | 0.079 |